## Bridge cut from silver, Ag60, heated, 1.5 ps at each temperature, calculated

| temperature (K) | bonds left from before heating | pieces | outcome |
| --- | --- | --- | --- |
| 300 | 100% | 1 | bends but holds |
| 700 | 97% | 1 | bends but holds |
| 1100 | 90% | 1 | bends but holds |
| 1600 | 64% | 1 | loses its order |
| 2200 | 40% | 1 | loses its order |

Relaxed (Å):
Ag -6.11 -2.74 2.27
Ag -5.14 -2.46 4.87
Ag -7.01 -0.44 0.99
Ag -6.78 -0.16 5.05
Ag -5.84 -0.20 7.81
Ag -6.69 1.77 2.68
Ag -5.45 2.27 5.09
Ag -4.43 -1.51 0.36
Ag -3.34 -2.52 2.65
Ag -4.00 -2.34 7.43
Ag -5.92 -0.23 -1.57
Ag -5.01 -0.32 2.96
Ag -4.08 -0.06 5.84
Ag -4.88 1.27 0.48
Ag -3.85 2.22 2.80
Ag -4.23 2.15 7.58
Ag -2.34 -2.41 5.20
Ag -3.15 0.11 -1.47
Ag -2.38 -0.05 3.75
Ag -2.88 -0.07 8.53
Ag -2.64 2.39 5.29
Ag -1.20 -2.26 7.79
Ag -2.26 0.27 1.11
Ag -1.24 0.06 6.29
Ag -1.45 2.33 7.88
Ag -0.69 -1.90 2.47
Ag 0.39 -2.22 5.42
Ag -0.54 -0.51 -0.88
Ag 0.34 0.19 3.99
Ag 0.01 0.11 8.84
Ag -1.09 2.30 2.85
Ag 0.10 2.59 5.52
Ag 1.32 -1.99 0.54
Ag 2.02 -2.16 3.15
Ag 1.59 -2.07 7.99
Ag 2.26 0.17 -0.88
Ag 0.67 0.62 1.34
Ag 1.60 0.24 6.43
Ag 3.14 1.92 1.04
Ag 1.63 2.65 3.18
Ag 1.36 2.51 8.04
Ag 3.17 -2.06 5.63
Ag 3.03 0.33 3.92
Ag 2.89 0.31 8.91
Ag 2.91 2.71 5.63
Ag 4.38 -1.84 8.12
Ag 3.76 -0.76 1.35
Ag 4.43 0.39 6.30
Ag 5.81 1.34 1.27
Ag 4.50 2.69 3.34
Ag 4.18 2.58 8.08
Ag 4.78 -2.42 3.40
Ag 5.98 -1.91 5.89
Ag 6.49 -1.34 1.49
Ag 5.72 0.12 3.73
Ag 6.00 0.45 8.43
Ag 7.34 2.24 3.56
Ag 5.77 2.76 5.81
Ag 7.85 -1.50 3.92
Ag 7.36 0.51 5.92

* * *

## Octopus cut from zinc oxide, Zn11O11, heated, 1.5 ps at each temperature

| temperature (K) | bonds left from before heating | pieces | outcome |
| --- | --- | --- | --- |
| 300 | 97% | 1 | bends but holds |
| 700 | 90% | 1 | bends but holds |
| 1100 | 90% | 1 | bends but holds |
| 1600 | 83% | 1 | rearranges |
| 2200 | 70% | 1 | rearranges |

* * *

## Pyramid cut from germanium, Ge13H18, heated, 1.5 ps at each temperature

| temperature (K) | bonds left from before heating | pieces | outcome |
| --- | --- | --- | --- |
| 300 | 100% | 1 | holds its shape |
| 700 | 100% | 1 | holds its shape |
| 1100 | 100% | 1 | holds its shape |
| 1600 | 100% | 1 | holds its shape |
| 2200 | 100% | 1 | holds its shape |

Relaxed (Å):
Ge -2.73 0.01 2.77
Ge -1.30 -1.50 1.56
Ge -1.38 1.39 4.19
Ge 0.04 -2.88 3.02
Ge 0.46 -0.47 0.26
Ge -0.03 0.03 5.65
Ge 0.01 2.73 2.76
Ge 1.37 -4.06 1.39
Ge 1.41 -1.42 4.37
Ge 1.51 1.28 1.55
Ge 2.17 -2.20 0.09
Ge 2.88 -0.06 3.02
Ge 4.05 -1.39 1.38
H -3.52 0.88 1.80
H -3.72 -0.81 3.60
H -2.13 -2.42 0.65
H -2.27 2.30 5.04
H -0.80 -3.79 3.93
H -0.03 0.01 -1.11
H 0.81 0.93 6.55
H -0.94 -0.81 6.54
H 0.84 3.72 3.58
H -0.86 3.53 1.79
H 0.50 -5.02 0.59
H 2.53 -4.83 2.01
H 2.26 -2.27 5.32
H 2.42 2.10 0.63
H 2.52 -2.55 -1.36
H 3.79 0.77 3.92
H 4.82 -2.56 1.99
H 5.00 -0.52 0.57